A relaxed molecule, calculated positions (Å). Atoms in the order of the SMILES, hydrogens last

## COOCC(=O)NC[N+](=O)[O-]

Double bonds: C5=O6, N9=O10

atom x y z
C1 1.15 -2.43 -2.16
O2 0.44 -1.37 -1.54
O3 1.42 -0.69 -0.70
C4 1.02 -0.92 0.63
C5 -0.22 -0.14 1.05
O6 -0.77 -0.35 2.11
N7 -0.63 0.81 0.16
C8 -1.63 1.73 0.53
N9 -1.08 2.90 1.34
O10 0.12 2.96 1.54
O11 -1.91 3.71 1.71
H12 1.54 -3.12 -1.42
H13 0.41 -2.93 -2.78
H14 1.96 -2.04 -2.77
H15 1.85 -0.57 1.24
H16 0.84 -1.98 0.82
H17 -0.05 0.98 -0.64
H18 -2.11 2.18 -0.32
H19 -2.35 1.26 1.19